## Calculated bonds broken and formed (gas phase, 298.15 K, bond dissociation enthalpies in kJ/mol, from a machine-learned potential, ±3 kJ/mol)

CS(=O)CC(=N)c1ccc(C(F)(F)F)cc1 + O (water) → CS(=O)CC(=N)O + FC(F)(F)c1ccccc1 (trifluoromethylbenzene); broken C-C in CS(=O)CC(=N)c1ccc(C(F)(F)F)cc1 424, O-H in O (water) 496; formed C-O in CS(=O)CC(=N)O 460, C-H in FC(F)(F)c1ccccc1 (trifluoromethylbenzene) 473; ΔH 920 - 933 = -13 kJ/mol